Tautomers, calculated (gas phase, 298.15 K, from a machine-learned potential, ±0.6 kcal/mol)

tautomer A: tautomer B; ΔH (A to B) (kcal/mol); ΔG (A to B) (kcal/mol)
- C=C(O)c1cccc(NC(O)=CC)c1: CCC(=O)Nc1cccc(C(C)=O)c1; -36.6; -37.0
- C=C(O)c1cccc(NC(=O)CC)c1: CCC(=O)Nc1cccc(C(C)=O)c1; -12.6; -13.0
- CC=C(O)Nc1cccc(C(C)=O)c1: CCC(=O)Nc1cccc(C(C)=O)c1; -24.0; -24.1
- C=C(O)c1cccc(N=C(O)CC)c1: CCC(=O)Nc1cccc(C(C)=O)c1; -24.0; -24.6
- CC(O)=NCOC(=O)C(N)C(C)C: CC(=O)NCOC(=O)C(N)C(C)C; -13.5; -15.0
- CC(O)=NCOC(O)C(N)=C(C)C: CC(=O)NCOC(=O)C(N)C(C)C; -35.6; -35.6
- CC(O)=NCOC(O)C(=N)C(C)C: CC(=O)NCOC(=O)C(N)C(C)C; -32.7; -34.0
- C=C(O)NCOC(O)=C(N)C(C)C: CC(=O)NCOC(=O)C(N)C(C)C; -49.9; -50.6
- C#CCC(=O)N(C)CN=C(C)O: C#CCC(=O)N(C)CNC(C)=O; -11.1; -12.1
- C#CC=C(O)N(C)CNC(C)=O: C#CCC(=O)N(C)CNC(C)=O; -14.0; -14.3
- C#CC=C(O)N(C)CNC(=C)O: C#CCC(=O)N(C)CNC(C)=O; -40.2; -41.4
- C#CC=C(O)N(C)CN=C(C)O: C#CCC(=O)N(C)CNC(C)=O; -28.6; -29.9